**Conformers (calculated, gas phase, atoms numbered as in the SMILES, hydrogens last, ±0.1 kcal/mol)**

**CN(C(F)F)[C@@]1(OCc2ccccc2)CCC[C@H]2CCCCC[C@H]21**

conformer  shape                                                                                                                                                                   ΔE (kcal/mol)
1          C1-N2-C3-F4 -64°; C1-N2-C6-O7 65°; N2-C6-O7-C8 55°; C6-O7-C8-C9 -108°; O7-C8-C9-C10 122°; N2 on C6 equatorial; O7 on C6 axial; C19 on C18 equatorial; C23 on C24 axial  0.00
2          C1-N2-C3-F4 111°; C1-N2-C6-O7 66°; N2-C6-O7-C8 56°; C6-O7-C8-C9 -100°; O7-C8-C9-C10 127°; N2 on C6 equatorial; O7 on C6 axial; C19 on C18 equatorial; C23 on C24 axial  1.54
3          C1-N2-C3-F4 -63°; C1-N2-C6-O7 -59°; N2-C6-O7-C8 -65°; C6-O7-C8-C9 167°; O7-C8-C9-C10 10°; N2 on C6 equatorial; O7 on C6 axial; C19 on C18 equatorial; C23 on C24 axial  1.83
4          C1-N2-C3-F4 -63°; C1-N2-C6-O7 60°; N2-C6-O7-C8 63°; C6-O7-C8-C9 -164°; O7-C8-C9-C10 -86°; N2 on C6 equatorial; O7 on C6 axial; C19 on C18 equatorial; C23 on C24 axial  3.11
5          C1-N2-C3-F4 76°; C1-N2-C6-O7 -111°; N2-C6-O7-C8 65°; C6-O7-C8-C9 107°; O7-C8-C9-C10 53°; N2 on C6 equatorial; O7 on C6 axial; C19 on C18 equatorial; C23 on C24 axial   6.22

**CC(C)C[C@@H](C)OC(=O)CB(O)O**

conformer  shape                                                                                                                        ΔE (kcal/mol)
1          C1-C2-C4-C5 -60°; C2-C4-C5-C6 -178°; C4-C5-O7-C8 154°; C5-O7-C8-O9 0°; O7-C8-C10-B11 -145°; hydrogen bond O12-H···O9 1.92 Å  0.00
2          C1-C2-C4-C5 -64°; C2-C4-C5-C6 -48°; C4-C5-O7-C8 79°; C5-O7-C8-O9 1°; O7-C8-C10-B11 142°; hydrogen bond O12-H···O9 1.93 Å     1.64
3          C1-C2-C4-C5 -66°; C2-C4-C5-C6 177°; C4-C5-O7-C8 109°; C5-O7-C8-O9 1°; O7-C8-C10-B11 58°                                      1.89